Calculated positions (Å), a relaxed molecule. Atoms in no particular order

atom  x (Å)   y (Å)   z (Å)
H1    -1.062  3.331   -0.410
H2    1.807   -0.945  -2.819
C3    -1.926  2.700   -0.222
H4    -0.331  -1.329  -1.723
H5    0.837   -2.408  -1.002
C6    0.187   -0.850  0.339
H7    2.239   -0.631  1.131
H8    -2.753  2.990   -0.865
H9    0.205   -2.411  2.586
H10   1.962   -2.093  3.067
O11   -1.092  1.044   -2.034
H12   -0.457  0.919   1.395
C13   1.146   -1.915  2.381
C14   1.291   -1.120  1.323
O15   -2.639  0.199   -0.291
C16   0.539   -1.356  -1.064
H17   0.680   1.260   0.063
O18   2.342   0.227   -1.283
S19   -1.536  1.037   -0.668
C20   -0.159  0.645   0.383
C21   1.646   -0.630  -1.773
H22   -2.228  2.733   0.821
H23   -0.699  -1.397  0.665

Bonds of each atom but hydrogen, with their lengths:
C3: H1 1.086, H8 1.087, S19 1.765, H22 1.086
C6: C14 1.503, C16 1.532, C20 1.535, H23 1.091
O11: S19 1.436
C13: H9 1.083, H10 1.081, C14 1.331
C14: C6 1.503, H7 1.084, C13 1.331
O15: S19 1.436
C16: H4 1.092, H5 1.095, C6 1.532, C21 1.502
O18: C21 1.208
S19: C3 1.765, O11 1.436, O15 1.436, C20 1.776
C20: C6 1.535, H12 1.090, H17 1.088, S19 1.776
C21: H2 1.104, C16 1.502, O18 1.208

Double bonds: O11=S19, C13=C14, O15=S19, O18=C21

SMILES: C=C[C@H](CC=O)CS(C)(=O)=O

Atoms in the order of the SMILES: C13, C14, C6, C16, C21, O18, C20, S19, C3, O11, O15